Bond lengths and angles of CN(c1c[nH]cn1)[C@@H]1C[C@@H](/C=N\O)[C@H]2COC[C@@H]21, calculated (isolated molecules, atoms numbered as in the SMILES, hydrogens last)

bond	length (Å)
C1-N2	1.443
N2-C3	1.383
C3:C4	1.378
C4:N5	1.384
N5:C6	1.349
C6:N7	1.315
N2-C8	1.467
C8-C9	1.550
C9-C10	1.562
C10-C11	1.498
C11=N12	1.277
N12-O13	1.405
C10-C14	1.538
C14-C15	1.511
C15-O16	1.441
O16-C17	1.446
C17-C18	1.507
N7:C3	1.374
C18-C8	1.526
C18-C14	1.519

angle	value (degrees)
C1-N2-C3	114.6
C1-N2-C8	121.5
C3-N2-C8	115.1
N2-C3-C4	128.8
N2-C3-N7	120.7
C4-C3-N7	110.5
C3-C4-N5	104.6
C4-N5-C6	107.6
N5-C6-N7	112.0
C6-N7-C3	105.4
N2-C8-C9	114.7
N2-C8-C18	111.2
C9-C8-C18	99.9
C8-C9-C10	107.9